Computed bond dissociation enthalpies (isolated molecules, 298.15 K, machine-learned potential, ±2 kJ/mol):

CSC=Cc1ccc(C(F)(F)F)cc1:

bond: radicals formed; bond dissociation enthalpy (kJ/mol)
- C-S: [CH3] + FC(F)(F)c1ccc(C=C[S])cc1; 272.0
- C-S: C[S] + [CH]=Cc1ccc(C(F)(F)F)cc1; 357.1
- C-C: [CH]=CSC + FC(F)(F)c1cc[c]cc1; 491.7
- C-C: CSC=Cc1cc[c]cc1 + F[C](F)F; 464.7
- C-F: CSC=Cc1ccc([C](F)F)cc1 + [F]; 491.1
- C-H: [CH2]SC=Cc1ccc(C(F)(F)F)cc1 + [H]; 393.2
- C-H: CS[C]=Cc1ccc(C(F)(F)F)cc1 + [H]; 427.8
- C-H: CSC=[C]c1ccc(C(F)(F)F)cc1 + [H]; 425.8
- C-H: CSC=Cc1[c]cc(C(F)(F)F)cc1 + [H]; 463.8
- C-H: CSC=Cc1c[c]c(C(F)(F)F)cc1 + [H]; 477.6

C[Si](C)(C)C=CCO:

- C-Si: [CH3] + C[Si](C)C=CCO; 381.4
- C-Si: C[Si](C)C + [CH]=CCO; 427.0
- C-C: [CH]=C[Si](C)(C)C + [CH2]O; 394.2
- C-O: [CH2]C=C[Si](C)(C)C + [OH]; 329.4
- C-H: [CH2][Si](C)(C)C=CCO + [H]; 424.1
- C-H: C[Si](C)(C)[C]=CCO + [H]; 428.8
- C-H: C[Si](C)(C)C=[C]CO + [H]; 447.7
- C-H: C[Si](C)(C)C=C[CH]O + [H]; 332.9
- O-H: C[Si](C)(C)C=CC[O] + [H]; 440.6